Bond dissociation enthalpies, computed (isolated molecules, 298.15 K, machine-learned potential, ±0.6 kcal/mol):

C=CCOC(C=C)c1ccc(F)cc1

| bond | radicals formed | bond dissociation enthalpy (kcal/mol) |
| --- | --- | --- |
| C-C | vinyl radical, [CH]=C + [CH2]OC(C=C)c1ccc(F)cc1 | 98.0 |
| C-O | allyl radical, [CH2]C=C + C=CC([O])c1ccc(F)cc1 | 72.8 |
| C-O | C=CC[O] + C=C[CH]c1ccc(F)cc1 | 65.6 |
| C-C | C=CCO[CH]c1ccc(F)cc1 + vinyl radical, [CH]=C | 85.7 |
| C-C | C=C[CH]OCC=C + Fc1cc[c]cc1 | 85.7 |
| C-F | C=CCOC(C=C)c1cc[c]cc1 + fluorine atom, [F] | 126.6 |
| C-H | [CH]=CCOC(C=C)c1ccc(F)cc1 + hydrogen atom, [H] | 111.5 |
| C-H | C=[C]COC(C=C)c1ccc(F)cc1 + hydrogen atom, [H] | 109.1 |
| C-H | C=C[CH]OC(C=C)c1ccc(F)cc1 + hydrogen atom, [H] | 81.2 |
| C-H | C=CCO[C](C=C)c1ccc(F)cc1 + hydrogen atom, [H] | 79.9 |
| C-H | C=[C]C(OCC=C)c1ccc(F)cc1 + hydrogen atom, [H] | 110.1 |
| C-H | [CH]=CC(OCC=C)c1ccc(F)cc1 + hydrogen atom, [H] | 111.7 |
| C-H | C=CCOC(C=C)c1[c]cc(F)cc1 + hydrogen atom, [H] | 113.4 |
| C-H | C=CCOC(C=C)c1c[c]c(F)cc1 + hydrogen atom, [H] | 114.9 |

C=CCOC(C=C)c1ccc(N)cc1

| bond | radicals formed | bond dissociation enthalpy (kcal/mol) |
| --- | --- | --- |
| C-C | vinyl radical, [CH]=C + [CH2]OC(C=C)c1ccc(N)cc1 | 97.7 |
| C-O | allyl radical, [CH2]C=C + C=CC([O])c1ccc(N)cc1 | 71.6 |
| C-O | C=CC[O] + C=C[CH]c1ccc(N)cc1 | 65.0 |
| C-C | C=CCO[CH]c1ccc(N)cc1 + vinyl radical, [CH]=C | 85.9 |
| C-C | C=C[CH]OCC=C + Nc1cc[c]cc1 | 86.0 |
| C-N | C=CCOC(C=C)c1cc[c]cc1 + amino radical, [NH2] | 104.3 |
| C-H | [CH]=CCOC(C=C)c1ccc(N)cc1 + hydrogen atom, [H] | 111.3 |
| C-H | C=[C]COC(C=C)c1ccc(N)cc1 + hydrogen atom, [H] | 109.1 |
| C-H | C=C[CH]OC(C=C)c1ccc(N)cc1 + hydrogen atom, [H] | 81.2 |
| C-H | C=CCO[C](C=C)c1ccc(N)cc1 + hydrogen atom, [H] | 77.0 |
| C-H | C=[C]C(OCC=C)c1ccc(N)cc1 + hydrogen atom, [H] | 109.6 |
| C-H | [CH]=CC(OCC=C)c1ccc(N)cc1 + hydrogen atom, [H] | 111.6 |
| C-H | C=CCOC(C=C)c1[c]cc(N)cc1 + hydrogen atom, [H] | 112.7 |
| C-H | C=CCOC(C=C)c1c[c]c(N)cc1 + hydrogen atom, [H] | 113.2 |
| N-H | C=CCOC(C=C)c1ccc([NH])cc1 + hydrogen atom, [H] | 90.7 |

C=CCOC(C=C)c1ccc(OC)cc1

| bond | radicals formed | bond dissociation enthalpy (kcal/mol) |
| --- | --- | --- |
| C-C | vinyl radical, [CH]=C + [CH2]OC(C=C)c1ccc(OC)cc1 | 97.5 |
| C-O | allyl radical, [CH2]C=C + C=CC([O])c1ccc(OC)cc1 | 71.8 |
| C-O | C=CC[O] + C=C[CH]c1ccc(OC)cc1 | 65.1 |
| C-C | C=CCO[CH]c1ccc(OC)cc1 + vinyl radical, [CH]=C | 85.7 |
| C-C | C=C[CH]OCC=C + COc1cc[c]cc1 | 85.7 |
| C-O | C=CCOC(C=C)c1cc[c]cc1 + methoxy radical, C[O] | 101.7 |
| C-O | C=CCOC(C=C)c1ccc([O])cc1 + methyl radical, [CH3] | 64.5 |
| C-H | [CH]=CCOC(C=C)c1ccc(OC)cc1 + hydrogen atom, [H] | 111.0 |
| C-H | C=[C]COC(C=C)c1ccc(OC)cc1 + hydrogen atom, [H] | 108.7 |
| C-H | C=C[CH]OC(C=C)c1ccc(OC)cc1 + hydrogen atom, [H] | 81.3 |
| C-H | C=CCO[C](C=C)c1ccc(OC)cc1 + hydrogen atom, [H] | 79.1 |
| C-H | C=[C]C(OCC=C)c1ccc(OC)cc1 + hydrogen atom, [H] | 109.2 |
| C-H | [CH]=CC(OCC=C)c1ccc(OC)cc1 + hydrogen atom, [H] | 111.6 |
| C-H | C=CCOC(C=C)c1[c]cc(OC)cc1 + hydrogen atom, [H] | 112.7 |
| C-H | C=CCOC(C=C)c1c[c]c(OC)cc1 + hydrogen atom, [H] | 112.7 |
| C-H | [CH2]Oc1ccc(C(C=C)OCC=C)cc1 + hydrogen atom, [H] | 97.5 |

C=CCOC(C=C)c1ccccc1

| bond | radicals formed | bond dissociation enthalpy (kcal/mol) |
| --- | --- | --- |
| C-C | vinyl radical, [CH]=C + [CH2]OC(C=C)c1ccccc1 | 97.5 |
| C-O | allyl radical, [CH2]C=C + C=CC([O])c1ccccc1 | 72.3 |
| C-O | C=CC[O] + C=C[CH]c1ccccc1 | 65.0 |
| C-C | C=CCO[CH]c1ccccc1 + vinyl radical, [CH]=C | 85.4 |
| C-C | C=C[CH]OCC=C + phenyl radical, [c]1ccccc1 | 84.5 |
| C-H | [CH]=CCOC(C=C)c1ccccc1 + hydrogen atom, [H] | 111.5 |
| C-H | C=[C]COC(C=C)c1ccccc1 + hydrogen atom, [H] | 109.3 |
| C-H | C=C[CH]OC(C=C)c1ccccc1 + hydrogen atom, [H] | 80.9 |
| C-H | C=CCO[C](C=C)c1ccccc1 + hydrogen atom, [H] | 79.4 |
| C-H | C=[C]C(OCC=C)c1ccccc1 + hydrogen atom, [H] | 109.1 |
| C-H | [CH]=CC(OCC=C)c1ccccc1 + hydrogen atom, [H] | 111.8 |
| C-H | C=CCOC(C=C)c1[c]cccc1 + hydrogen atom, [H] | 112.9 |
| C-H | C=CCOC(C=C)c1c[c]ccc1 + hydrogen atom, [H] | 112.6 |
| C-H | C=CCOC(C=C)c1cc[c]cc1 + hydrogen atom, [H] | 112.5 |